Calculated reaction enthalpies from bond strengths (gas phase, 298.15 K, bond dissociation enthalpies in kJ/mol, machine-learned potential, ±1.8 kJ/mol)

O=CC1=CC1 + chloromethane, CCl -> CC(=O)C1=CC1 + hydrogen chloride, Cl: ΔH -62 kJ/mol
  broken: C-H in O=CC1=CC1 352, C-Cl in chloromethane, CCl 350
  formed: C-C in CC(=O)C1=CC1 333, H-Cl in hydrogen chloride, Cl 431

COC1CCO1 + water, O -> OC1CCO1 + methanol, CO: ΔH 22 kJ/mol
  broken: C-O in COC1CCO1 384, O-H in water, O 496
  formed: C-O in OC1CCO1 420, O-H in methanol, CO 438